Calculated tautomers (isolated molecules, 298.15 K, ±1.7 to 4 kJ/mol)

tautomer A,tautomer B,ΔH (A to B) (kJ/mol),ΔG (A to B) (kJ/mol),B at equilibrium (%)
Cc1ccc2nc(Cl)[nH]c2c1,Cc1ccc2[nH]c(Cl)nc2c1,0,0,45
CSc1ncccc1C(N)=O,CSc1ncccc1C(=N)O,48,50,<1
CC(=O)CC(C)(Oc1ccccc1N)c1nnc[nH]1,C=C(O)CC(C)(Oc1ccccc1N)c1nnc[nH]1,40,43,<1
CC(=O)CC(C)(Oc1ccccc1N)c1nnc[nH]1,CC(=O)CC(C)(Oc1ccccc1N)c1ncn[nH]1,-26,-27,>99
CC(=O)CC(C)(Oc1ccccc1N)c1nnc[nH]1,C=C(O)CC(C)(Oc1ccccc1N)c1ncn[nH]1,15,21,<1
CC(=O)CC(C)(Oc1ccccc1N)c1nnc[nH]1,C=C(O)CC(C)(Oc1ccccc1N)c1nc[nH]n1,33,37,<1
O=NOCC(=O)NCCc1ccccc1,O=NOC=C(O)NCCc1ccccc1,110,107,<1
O=NOCC(=O)NCCc1ccccc1,O=NOCC(O)=NCCc1ccccc1,68,70,<1
C=C(C)C=CC([SiH3])C=O,CC(C)=CC=C([SiH3])C=O,-15,-17,>99
C=C(C)C=CC([SiH3])C=O,C=C(C)C=CC([SiH3])=CO,12,15,<1
COC(=O)NC(=S)NN,COC(=O)N=C(S)NN,57,55,<1
COC(=O)NC(=S)NN,COC(=O)NC(S)=NN,46,47,<1
COC(=O)NC(=S)NN,COC(O)=NC(S)=NN,84,87,<1
COC(=O)NC(=S)NN,COC(O)=NC(=S)NN,48,51,<1
O=C(Nc1c[nH]c(O)n1)NC12CCCCCC1CCCC2,O=C(Nc1c[nH]c(=O)[nH]1)NC12CCCCCC1CCCC2,-25,-22,>99
O=C(Nc1c[nH]c(O)n1)NC12CCCCCC1CCCC2,OC(=Nc1cnc(O)[nH]1)NC12CCCCCC1CCCC2,60,63,<1
O=C(Nc1c[nH]c(O)n1)NC12CCCCCC1CCCC2,OC(=NC12CCCCCC1CCCC2)Nc1cnc(O)[nH]1,89,92,<1
O=C(Nc1c[nH]c(O)n1)NC12CCCCCC1CCCC2,OC(=NC12CCCCCC1CCCC2)Nc1c[nH]c(O)n1,68,70,<1
C=CCC(=O)OCC(C)C,C=CC=C(O)OCC(C)C,82,82,<1
Cc1cnc(N(O)C=NO)c2c1SCC2C(N)=O,Cc1cnc(N(O)CN=O)c2c1SCC2=C(N)O,134,134,<1
Cc1cnc(N(O)C=NO)c2c1SCC2C(N)=O,Cc1cnc(N(O)CN=O)c2c1SCC2C(N)=O,59,63,<1
Cc1cnc(N(O)C=NO)c2c1SCC2C(N)=O,Cc1cnc(N(O)C=NO)c2c1SCC2=C(N)O,73,74,<1
Cc1cnc(N(O)C=NO)c2c1SCC2C(N)=O,Cc1cnc(N(O)C=NO)c2c1SCC2C(=N)O,60,58,<1
CN(C)c1ccc2cc(C(N)=O)oc2c1,CN(C)c1ccc2cc(C(=N)O)oc2c1,49,52,<1
O=CCC(=O)OO[N+](=O)[O-],O=CC=C(O)OO[N+](=O)[O-],28,34,<1
O=CCC(=O)OO[N+](=O)[O-],O=C(C=CO)OO[N+](=O)[O-],5,9,2
NC(=O)c1ccc(Br)o1,N=C(O)c1ccc(Br)o1,50,53,<1